Calculated positions (Å), relaxed molecules. Atoms in the order of the SMILES, hydrogens last

atom x y z
C1 0.796 0.762 -1.689
C2 0.048 0.554 -0.415
C3 0.203 1.279 0.696
C4 -0.562 1.051 1.960
F5 -0.007 -0.020 2.671
S6 -1.180 -0.762 -0.462
C7 -0.037 -2.085 -0.033
O8 -1.548 -0.951 -1.884
H9 0.104 0.970 -2.503
H10 1.350 -0.134 -1.970
H11 1.495 1.589 -1.579
H12 0.960 2.055 0.702
H13 -0.517 1.920 2.611
H14 -1.600 0.794 1.761
H15 -0.610 -3.008 -0.076
H16 0.335 -1.907 0.973
H17 0.769 -2.110 -0.762

Bonds of each atom but hydrogen, with their lengths:
C1: C2 1.492, H9 1.088, H10 1.090, H11 1.088
C2: C1 1.492, C3 1.336, S6 1.801
C3: C2 1.336, C4 1.495, H12 1.084
C4: C3 1.495, F5 1.400, H13 1.087, H14 1.088
F5: C4 1.400
S6: C2 1.801, C7 1.800, O8 1.481
C7: S6 1.800, H15 1.087, H16 1.087, H17 1.087
O8: S6 1.481

Double bonds: C2=C3, S6=O8

SMILES: C/C(=C/CF)[S@](C)=O

atom x y z
C1 1.115 3.818 0.459
C2 0.879 2.637 0.545
C3 0.597 1.252 0.641
C4 0.859 0.347 1.658
C5 0.365 -0.902 1.238
C6 -0.190 -0.750 -0.025
B7 -0.869 -1.749 -0.976
O8 -1.314 -1.251 -2.174
O9 -0.988 -3.050 -0.581
N10 -0.034 0.573 -0.361
H11 1.324 4.856 0.391
H12 1.350 0.586 2.585
H13 0.400 -1.829 1.784
H14 -1.738 -1.883 -2.754
H15 -1.421 -3.632 -1.205
H16 -0.339 0.978 -1.227

Bonds of each atom but hydrogen, with their lengths:
C1: C2 1.207, H11 1.061
C2: C1 1.207, C3 1.417
C3: C2 1.417, C4 1.386, N10 1.365
C4: C3 1.386, C5 1.407, H12 1.076
C5: C4 1.407, C6 1.388, H13 1.076
C6: C5 1.388, B7 1.537, N10 1.374
B7: C6 1.537, O8 1.372, O9 1.365
O8: B7 1.372, H14 0.957
O9: B7 1.365, H15 0.957
N10: C3 1.365, C6 1.374, H16 1.003

Triple bond: C1#C2
Aromatic bonds: C3:C4, C3:N10, C4:C5, C5:C6, C6:N10

SMILES: C#Cc1ccc(B(O)O)[nH]1

atom x y z
N1 -2.279 1.598 -2.487
C2 -1.190 0.941 -2.943
O3 -0.838 0.951 -4.106
C4 -0.345 0.206 -1.914
C5 -0.914 -0.147 -0.572
O6 -1.929 0.296 -0.078
C7 -0.103 -1.178 0.225
O8 0.583 -1.988 -0.355
C9 -0.219 -1.143 1.732
C10 1.169 -1.002 2.340
C11 1.832 0.251 1.842
O12 1.423 0.924 0.927
O13 2.954 0.543 2.514
H14 -2.856 2.060 -3.167
H15 -2.594 1.459 -1.542
H16 0.046 -0.697 -2.381
H17 0.535 0.825 -1.708
H18 -0.872 -0.330 2.036
H19 -0.665 -2.084 2.054
H20 1.802 -1.841 2.049
H21 1.138 -0.984 3.427
H22 3.323 1.338 2.108

Bonds of each atom but hydrogen, with their lengths:
N1: C2 1.351, H14 1.004, H15 1.006
C2: N1 1.351, O3 1.215, C4 1.521
O3: C2 1.215
C4: C2 1.521, C5 1.500, H16 1.089, H17 1.095
C5: C4 1.500, O6 1.213, C7 1.535
O6: C5 1.213
C7: C5 1.535, O8 1.210, C9 1.512
O8: C7 1.210
C9: C7 1.512, C10 1.522, H18 1.086, H19 1.090
C10: C9 1.522, C11 1.503, H20 1.091, H21 1.088
C11: C10 1.503, O12 1.207, O13 1.340
O12: C11 1.207
O13: C11 1.340, H22 0.966

Double bonds: C2=O3, C5=O6, C7=O8, C11=O12

SMILES: NC(=O)CC(=O)C(=O)CCC(=O)O